**Geometry and vibrations of C(=N\c1ccccc1)/c1cnc2c(c1)CC2, C14H12N2 (computed, isolated molecules, Å, at the energy minimum)**

Frequencies (harmonic, cm-1): 31, 47, 61, 109, 169, 182, 213, 244, 293, 344, 402, 417, 431, 477, 520, 536, 558, 604, 625, 693, 707, 724, 769, 775, 789, 823, 848, 871, 916, 917, 926, 966, 969, 983, 997, 1002, 1017, 1045, 1046, 1092, 1098, 1104, 1171, 1187, 1190, 1197, 1204, 1218, 1238, 1256, 1304, 1314, 1341, 1350, 1382, 1422, 1465, 1482, 1485, 1494, 1527, 1622, 1627, 1636, 1646, 1684, 3021, 3073, 3077, 3124, 3137, 3173, 3179, 3186, 3195, 3199, 3203, 3211
Zero-point energy: 140.9 kcal/mol
Entropy at 298.15 K (vibrations below 60 cm^-1 counted as 60): 469.9 J/(mol K)
Rotational constants (GHz): 2.304, 0.197, 0.186

28
C14H12N2
C -0.357 0.195 -0.031
N -0.115 1.358 -0.494
C -1.210 2.181 -0.824
C -2.325 1.703 -1.515
C -3.368 2.565 -1.836
C -3.309 3.904 -1.469
C -2.190 4.385 -0.793
C -1.138 3.533 -0.486
C 0.706 -0.761 0.297
C 2.053 -0.436 0.059
N 3.095 -1.238 0.325
C 2.724 -2.399 0.845
C 1.434 -2.829 1.118
C 0.362 -2.005 0.848
C 1.911 -4.170 1.649
C 3.375 -3.672 1.339
H -1.382 -0.144 0.159
H -2.358 0.667 -1.826
H -4.223 2.190 -2.381
H -4.120 4.572 -1.721
H -2.133 5.427 -0.515
H -0.256 3.894 0.023
H 2.276 0.531 -0.371
H -0.673 -2.262 1.033
H 1.598 -5.035 1.069
H 1.711 -4.349 2.703
H 3.902 -4.248 0.581
H 4.011 -3.557 2.214